Geometry, calculated (isolated molecules, Å, at the energy minimum)

O=[N+]([O-])CC[C@@H](Br)c1ccc([N+](=O)[O-])cc1, C9H9BrN2O4:

25
O=[N+]([O-])CC[C@@H](Br)c1ccc([N+](=O)[O-])cc1 C9H9BrN2O4
C -2.46 -0.10 -0.04
N 3.21 -0.68 -0.38
C -0.11 0.42 1.37
C -1.18 -0.17 2.03
H 2.36 0.96 -2.30
H -3.39 -0.31 -0.55
H 1.76 1.58 0.05
H 0.77 0.26 -2.53
O -3.35 -1.32 3.18
C -1.38 0.49 -0.68
C -0.20 0.75 0.02
H 0.81 0.61 1.91
C 1.55 0.45 -1.79
C 2.03 -0.89 -1.27
H 1.29 -1.41 -0.68
H -1.47 0.77 -1.72
C -2.34 -0.42 1.31
Br 0.53 3.07 -1.47
O -4.49 -1.25 1.34
N -3.48 -1.04 1.99
C 0.99 1.34 -0.68
H 2.38 -1.52 -2.09
O 3.01 -0.65 0.83
O 4.29 -0.51 -0.92
H -1.13 -0.44 3.07

Rotational constants (GHz): 0.530, 0.232, 0.178

O=[N+]([O-])c1ccc(CCCBr)cc1, C9H10BrNO2:

23
O=[N+]([O-])c1ccc(CCCBr)cc1 C9H10BrNO2
C 0.92 1.04 2.21
C -0.79 -1.43 -1.81
N -0.88 -2.32 -2.97
C -0.61 -0.07 -2.02
H 0.97 1.69 3.09
Br 1.99 3.23 0.67
H 1.08 0.02 2.55
O -0.82 -1.81 -4.08
H -0.54 0.31 -3.03
H -1.21 0.89 2.33
H 3.03 1.27 1.76
H -0.65 2.19 1.28
H -1.04 -3.03 -0.42
C -0.52 0.77 -0.91
C -0.62 0.25 0.38
H -0.89 -1.53 1.55
H 2.04 0.78 0.37
C -0.47 1.15 1.58
C -0.80 -1.12 0.55
C -0.89 -1.97 -0.54
C 2.06 1.37 1.27
O -1.01 -3.52 -2.76
H -0.37 1.83 -1.06

Rotational constants (GHz): 1.361, 0.235, 0.213

OB(O)[C@@H](Br)CCS, C3H8BBrO2S:

16
OB(O)[C@@H](Br)CCS C3H8BBrO2S
H 0.82 0.72 0.85
B 0.46 1.38 -1.23
H -0.63 2.97 -1.04
C -0.41 -0.78 -0.05
H -1.47 -1.04 1.81
O 1.36 0.69 -1.98
O 0.02 2.59 -1.64
C 0.01 0.67 0.12
S 0.73 -1.59 2.37
H 1.54 -2.29 1.57
H 0.39 -1.27 -0.60
H -1.01 -2.55 1.03
H 1.62 1.18 -2.76
Br -1.43 1.70 0.99
H -1.31 -0.83 -0.68
C -0.68 -1.53 1.24

Rotational constants (GHz): 1.285, 0.780, 0.532

OB(O)CC[C@@H](Br)C(F)F, C4H8BBrF2O2:

18
OB(O)CC[C@@H](Br)C(F)F C4H8BBrF2O2
H 0.15 -2.53 -1.95
Br -0.45 -2.36 0.94
C 0.93 -1.96 -1.45
H -1.39 2.26 2.53
H -1.36 -0.54 -1.34
H -1.85 1.50 -0.10
H 1.25 -0.70 0.24
C -1.14 0.80 0.35
B -0.11 1.64 1.19
F 1.52 -1.14 -2.35
O 1.19 1.69 0.80
C -0.56 -0.06 -0.77
H 1.72 2.25 1.37
H 0.00 0.57 -1.46
C 0.41 -1.13 -0.30
O -0.46 2.35 2.30
H -1.74 0.18 1.02
F 1.88 -2.83 -1.02

Rotational constants (GHz): 1.106, 0.596, 0.445

OB(O)CC[C@@H](Br)Oc1ccccc1, C9H12BBrO3:

26
OB(O)CC[C@@H](Br)Oc1ccccc1 C9H12BBrO3
H -2.64 -0.79 -0.16
B 2.67 -0.34 0.53
Br -1.10 -1.71 2.13
H -1.14 3.78 -1.35
O 2.74 0.87 1.17
H -0.97 -2.06 -0.32
H 1.40 -2.47 -0.67
C 2.16 -1.68 1.19
H 3.01 -2.36 1.26
C -0.96 0.55 -0.37
O 0.05 -0.31 0.01
C -0.54 1.84 -0.69
C -1.47 2.78 -1.10
H 0.87 -3.38 0.74
H 1.80 -1.53 2.21
H -3.55 3.18 -1.50
C -2.82 2.44 -1.19
O 3.14 -0.41 -0.75
C 1.07 -2.38 0.37
H 2.35 0.85 2.04
H -4.27 0.89 -0.91
C -2.30 0.20 -0.44
C -0.23 -1.61 0.34
H 3.45 0.45 -1.06
C -3.23 1.16 -0.86
H 0.51 2.07 -0.61

Rotational constants (GHz): 0.585, 0.427, 0.279